Computed reaction enthalpies from bond strengths (gas phase, 298.15 K, bond dissociation enthalpies in kJ/mol, from a machine-learned potential, ±2 kJ/mol)

COC(=O)CC#CCCO + hydrogen ([H][H]) → methane (C) + O=C(O)CC#CCCO; broken C-O in COC(=O)CC#CCCO 371.9, H-H in hydrogen ([H][H]) 435.4; formed C-H in methane (C) 438.0, O-H in O=C(O)CC#CCCO 462.3; ΔH 807.3 - 900.3 = -93.0 kJ/mol

COCC(Cl)c1ccc(N)cc1 + hydrogen chloride (Cl) → COC(Cl)C(Cl)c1ccc(N)cc1 + hydrogen ([H][H]); broken C-H in COCC(Cl)c1ccc(N)cc1 388.8, Cl-H in hydrogen chloride (Cl) 431.1; formed C-Cl in COC(Cl)C(Cl)c1ccc(N)cc1 337.8, H-H in hydrogen ([H][H]) 435.4; ΔH 819.9 - 773.2 = 46.7 kJ/mol

CSC1CCC(=O)C(C=O)C1 + chlorine (ClCl) → O=CCl + CSC1CCC(=O)C(Cl)C1; broken C-C in CSC1CCC(=O)C(C=O)C1 310.1, Cl-Cl in chlorine (ClCl) 242.0; formed C-Cl in O=CCl 347.1, C-Cl in CSC1CCC(=O)C(Cl)C1 314.0; ΔH 552.1 - 661.1 = -109.0 kJ/mol